Computed proton affinity by substituent (gas phase, 298.15 K, ±2 kJ/mol)

substituent: molecule | product | proton affinity (kJ/mol)
- 4-chlorophenyl: COCC(Cc1ccc(Cl)cc1)OC(C)=O | COCC(Cc1ccc(Cl)cc1)OC(C)=[OH+] | 856
- H: COCC(C)OC(C)=O | COCC(C)OC(C)=[OH+] | 858
- trifluoromethoxy: COCC(COC(F)(F)F)OC(C)=O | COCC(COC(F)(F)F)OC(C)=[OH+] | 871
- bromo: COCC(CBr)OC(C)=O | COCC(CBr)OC(C)=[OH+] | 877
- 4-pyridyl: COCC(Cc1ccncc1)OC(C)=O | COCC(Cc1ccncc1)OC(C)=[OH+] | 884
- phenoxy: COCC(COc1ccccc1)OC(C)=O | COCC(COc1ccccc1)OC(C)=[OH+] | 897
- methyl: CCC(COC)OC(C)=O | CCC(COC)OC(C)=[OH+] | 898
- trimethylsilyl: COCC(C[Si](C)(C)C)OC(C)=O | COCC(C[Si](C)(C)C)OC(C)=[OH+] | 906